Calculated effects of one substituent (isolated molecules, 298.15 K, ±2 kJ/mol):

Bond dissociation enthalpy:

substituent: molecule; product; bond dissociation enthalpy (kJ/mol)
methoxy: COc1cccc(C(=O)OCC=O)c1; COc1cccc([C]=O)c1 + [O]CC=O; 418.3
aminomethyl: NCc1cccc(C(=O)OCC=O)c1; NCc1cccc([C]=O)c1 + [O]CC=O; 418.3
hydroxymethyl: O=CCOC(=O)c1cccc(CO)c1; [O]CC=O + O=[C]c1cccc(CO)c1; 418.8
H: O=CCOC(=O)c1ccccc1; [O]CC=O + O=[C]c1ccccc1; 418.9
mercapto: O=CCOC(=O)c1cccc(S)c1; [O]CC=O + O=[C]c1cccc(S)c1; 419.0
tert-butyl: CC(C)(C)c1cccc(C(=O)OCC=O)c1; CC(C)(C)c1cccc([C]=O)c1 + [O]CC=O; 419.4
methoxycarbonyl: COC(=O)c1cccc(C(=O)OCC=O)c1; COC(=O)c1cccc([C]=O)c1 + [O]CC=O; 419.7
ethynyl: C#Cc1cccc(C(=O)OCC=O)c1; C#Cc1cccc([C]=O)c1 + [O]CC=O; 419.8
bromo: O=CCOC(=O)c1cccc(Br)c1; [O]CC=O + O=[C]c1cccc(Br)c1; 420.1
chloro: O=CCOC(=O)c1cccc(Cl)c1; [O]CC=O + O=[C]c1cccc(Cl)c1; 420.1
formyl: O=CCOC(=O)c1cccc(C=O)c1; [O]CC=O + O=[C]c1cccc(C=O)c1; 421.0
nitro: O=CCOC(=O)c1cccc([N+](=O)[O-])c1; [O]CC=O + O=[C]c1cccc([N+](=O)[O-])c1; 423.1

Deprotonation enthalpy:

substituent: molecule; product; deprotonation enthalpy (kJ/mol)
nitro: O=[N+]([O-])C1COCO1; O=[N+]([O-])[C-]1COCO1; 1489.1
formyl: O=CC1COCO1; O=C[C-]1COCO1; 1505.1
acetyl: CC(=O)C1COCO1; CC(=O)[C-]1COCO1; 1519.0
carboxy: O=C(O)C1COCO1; O=C(O)[C-]1COCO1; 1523.1
cyano: N#CC1COCO1; N#C[C-]1COCO1; 1528.2
methylsulfonyl: CS(=O)(=O)C1COCO1; CS(=O)(=O)[C-]1COCO1; 1529.8
methoxycarbonyl: COC(=O)C1COCO1; COC(=O)[C-]1COCO1; 1537.7
carbamoyl: NC(=O)C1COCO1; NC(=O)[C-]1COCO1; 1556.3

nitro: CSc1cccc(NC(=O)C[N+](=O)[O-])c1; CSc1cccc([N-]C(=O)C[N+](=O)[O-])c1; 1391.8
hydroxy: CSc1cccc(NC(=O)CO)c1; CSc1cccc([N-]C(=O)CO)c1; 1409.5
trifluoromethyl: CSc1cccc(NC(=O)CC(F)(F)F)c1; CSc1cccc([N-]C(=O)CC(F)(F)F)c1; 1410.3
hydroxymethyl: CSc1cccc(NC(=O)CCO)c1; CSc1cccc([N-]C(=O)CCO)c1; 1415.3
bromo: CSc1cccc(NC(=O)CBr)c1; CSc1cccc([N-]C(=O)CBr)c1; 1421.7
acetoxy: CSc1cccc(NC(=O)COC(C)=O)c1; CSc1cccc([N-]C(=O)COC(C)=O)c1; 1424.1
chloro: CSc1cccc(NC(=O)CCl)c1; CSc1cccc([N-]C(=O)CCl)c1; 1428.7
fluoro: CSc1cccc(NC(=O)CF)c1; CSc1cccc([N-]C(=O)CF)c1; 1434.4
ethyl: CCCC(=O)Nc1cccc(SC)c1; CCCC(=O)[N-]c1cccc(SC)c1; 1443.7
methoxy: COCC(=O)Nc1cccc(SC)c1; COCC(=O)[N-]c1cccc(SC)c1; 1445.6
amino: CSc1cccc(NC(=O)CN)c1; CSc1cccc([N-]C(=O)CN)c1; 1446.0
H: CSc1cccc(NC(C)=O)c1; CSc1cccc([N-]C(C)=O)c1; 1446.5